Heats of reaction (computed, gas phase, 298.15 K, ±3 kJ/mol):

reaction: heat of reaction (kJ/mol) | Gibbs energy of reaction (kJ/mol)
- CC(N)(C#N)CO + chlorine, ClCl ⇌ CC(N)(C#N)C(O)Cl + hydrogen chloride, Cl: -137.3 | -133.1
- CC(N)(C#N)CO + methane, C ⇌ ethane, CC + N#CC(N)CO: 27.5 | 22.9
- CC(N)(C#N)CO + methane, C ⇌ acetonitrile, CC#N + CC(N)CO: 10.2 | 4.7
- CC(N)(C#N)CO + water, O ⇌ CC(N)(CO)C(N)=O: -92.6 | -43.4
- CC(N)(C#N)CO + chlorine, ClCl ⇌ N#CC(N)(CO)CCl + hydrogen chloride, Cl: -111.0 | -108.0
- CC(N)(C#N)CO ⇌ CC(N)(C#N)C=O + hydrogen, [H][H]: 94.4 | 56.3
- CC(N)(C#N)COc1ccccc1 + chlorine, ClCl ⇌ N#CC(N)(CCl)COc1ccccc1 + hydrogen chloride, Cl: -106.7 | -103.9
- CC(N)(C#N)COc1ccccc1 + methane, C ⇌ hydrogen cyanide, C#N + CC(C)(N)COc1ccccc1: 27.3 | 25.7
- CC(N)(C#N)COc1ccccc1 + chlorine, ClCl ⇌ CC(N)(C#N)COc1cccc(Cl)c1 + hydrogen chloride, Cl: -122.6 | -119.9
- CC(N)(C#N)COc1ccccc1 + methane, C ⇌ acetonitrile, CC#N + CC(N)COc1ccccc1: 7.3 | 0.1
- CC(N)(C#N)COc1ccccc1 + nitric acid, O[N+](=O)[O-] ⇌ CC(N)(C#N)COc1ccc([N+](=O)[O-])cc1 + water, O: -129.3 | -123.0
- CC(N)(C#N)COc1ccccc1 + nitric acid, O[N+](=O)[O-] ⇌ CC(N)(C#N)COc1cccc([N+](=O)[O-])c1 + water, O: -127.5 | -120.9
- CC(N)(C#N)COc1ccccc1 + chlorine, ClCl ⇌ CC(N)(C#N)COc1ccccc1Cl + hydrogen chloride, Cl: -111.9 | -109.4
- CC(N)(C#N)COc1ccccc1 + water, O ⇌ CC(N)(COc1ccccc1)C(N)=O: -91.1 | -42.5
- CC(N)(C#N)Cc1ccccc1 + chlorine, ClCl ⇌ N#CC(N)(CCl)Cc1ccccc1 + hydrogen chloride, Cl: -111.4 | -108.7
- CC(N)(C#N)Cc1ccccc1 + methane, C ⇌ ethane, CC + N#CC(N)Cc1ccccc1: 28.4 | 23.2
- CC(N)(C#N)Cc1ccccc1 + chlorine, ClCl ⇌ CC(N)(C#N)Cc1ccc(Cl)cc1 + hydrogen chloride, Cl: -122.5 | -120.5
- CC(N)(C#N)Cc1ccccc1 + chlorine, ClCl ⇌ CC(N)(C#N)C(Cl)c1ccccc1 + hydrogen chloride, Cl: -115.1 | -111.7
- CC(N)(C#N)Cc1ccccc1 + methane, C ⇌ acetonitrile, CC#N + CC(N)Cc1ccccc1: 14.3 | 6.7
- CC(N)(C#N)Cc1ccccc1 + nitric acid, O[N+](=O)[O-] ⇌ CC(N)(C#N)Cc1ccccc1[N+](=O)[O-] + water, O: -112.9 | -104.1
- CC(N)(C#N)Cc1ccccc1 + nitric acid, O[N+](=O)[O-] ⇌ CC(N)(C#N)Cc1ccc([N+](=O)[O-])cc1 + water, O: -126.3 | -120.4
- CC(N)(C#N)Cc1ccccc1 + chlorine, ClCl ⇌ CC(N)(C#N)Cc1ccccc1Cl + hydrogen chloride, Cl: -118.9 | -115.4
- CC(N)(C#N)Cc1ccncc1 + nitric acid, O[N+](=O)[O-] ⇌ CC(N)(C#N)Cc1ccncc1[N+](=O)[O-] + water, O: -107.1 | -98.3
- CC(N)(C#N)Cc1ccncc1 + water, O ⇌ CC(N)(Cc1ccncc1)C(N)=O: -89.5 | -40.2
- CC(N)(C#N)Cc1ccncc1 + chlorine, ClCl ⇌ N#CC(N)(CCl)Cc1ccncc1 + hydrogen chloride, Cl: -110.1 | -107.5
- CC(N)(C#N)Cc1ccncc1 + chlorine, ClCl ⇌ CC(N)(C#N)C(Cl)c1ccncc1 + hydrogen chloride, Cl: -112.4 | -109.0
- CC(N)(C#N)Cc1ccncc1 + methane, C ⇌ ethane, CC + N#CC(N)Cc1ccncc1: 28.7 | 23.5
- CC(N)(C#N)Cc1ccncc1 + chlorine, ClCl ⇌ CC(N)(C#N)Cc1ccnc(Cl)c1 + hydrogen chloride, Cl: -128.8 | -126.1
- CC(N)(C#N)Cc1ccncc1 + chlorine, ClCl ⇌ CC(N)(C#N)Cc1ccncc1Cl + hydrogen chloride, Cl: -115.6 | -112.6
- CC(N)(C#N)Cc1ccncc1 + nitric acid, O[N+](=O)[O-] ⇌ CC(N)(C#N)Cc1ccnc([N+](=O)[O-])c1 + water, O: -119.3 | -113.1
- CC(N)(C#N)Oc1ccccc1 + chlorine, ClCl ⇌ CC(N)(C#N)Oc1ccccc1Cl + hydrogen chloride, Cl: -123.5 | -120.6
- CC(N)(C#N)Oc1ccccc1 + chlorine, ClCl ⇌ CC(N)(C#N)Oc1cccc(Cl)c1 + hydrogen chloride, Cl: -121.7 | -119.2
- CC(N)(C#N)Oc1ccccc1 + nitric acid, O[N+](=O)[O-] ⇌ CC(N)(C#N)Oc1ccc([N+](=O)[O-])cc1 + water, O: -127.3 | -121.7
- CC(N)(C#N)Oc1ccccc1 + nitric acid, O[N+](=O)[O-] ⇌ CC(N)(C#N)Oc1cccc([N+](=O)[O-])c1 + water, O: -123.7 | -117.1
- CC(N)(C#N)Oc1ccccc1 + water, O ⇌ CC(N)(Oc1ccccc1)C(N)=O: -95.6 | -46.2
- CC(N)(C#N)Oc1ccccc1 + chlorine, ClCl ⇌ N#CC(N)(CCl)Oc1ccccc1 + hydrogen chloride, Cl: -110.2 | -107.8
- CC(N)(C#N)Oc1ccccc1 + methane, C ⇌ acetonitrile, CC#N + CC(N)Oc1ccccc1: -13.0 | -19.7
- CC(N)(C#N)[N+](=O)[O-] + chlorine, ClCl ⇌ N#CC(N)(CCl)[N+](=O)[O-] + hydrogen chloride, Cl: -104.9 | -102.3
- CC(N)(C#N)[N+](=O)[O-] + 3 hydrogen, [H][H] ⇌ CC(N)(N)C#N + 2 water, O: -457.5 | -442.8
- CC(N)(C#N)[N+](=O)[O-] + water, O ⇌ CC(N)(C(N)=O)[N+](=O)[O-]: -101.5 | -52.7
- CC(N)(C#N)[N+](=O)[O-] + methane, C ⇌ hydrogen cyanide, C#N + CC(C)(N)[N+](=O)[O-]: -10.9 | -11.7
- CC(N)(C#N)[N+](=O)[O-] + methane, C ⇌ ethane, CC + N#CC(N)[N+](=O)[O-]: 33.9 | 28.9
- CC(N)(C#N)c1ccc(C#N)cc1 + nitric acid, O[N+](=O)[O-] ⇌ CC(N)(C#N)c1ccc(C#N)c([N+](=O)[O-])c1 + water, O: -96.2 | -89.4
- CC(N)(C#N)c1ccc(C#N)cc1 + chlorine, ClCl ⇌ N#Cc1ccc(C(N)(C#N)CCl)cc1 + hydrogen chloride, Cl: -111.3 | -108.3
- CC(N)(C#N)c1ccc(C#N)cc1 + methane, C ⇌ hydrogen cyanide, C#N + CC(C)(N)c1ccc(C#N)cc1: 29.3 | 28.8
- CC(N)(C#N)c1ccc(C#N)cc1 + nitric acid, O[N+](=O)[O-] ⇌ CC(N)(C#N)c1ccc(C#N)cc1[N+](=O)[O-] + water, O: -88.8 | -81.5
- CC(N)(C#N)c1ccc(C#N)cc1 + water, O ⇌ CC(N)(C(N)=O)c1ccc(C#N)cc1: -84.8 | -35.6
- CC(N)(C#N)c1ccc(C#N)cc1 + water, O ⇌ CC(N)(C#N)c1ccc(C(N)=O)cc1: -74.7 | -27.0
- CC(N)(C#N)c1ccc(C#N)cc1 + chlorine, ClCl ⇌ CC(N)(C#N)c1ccc(C#N)cc1Cl + hydrogen chloride, Cl: -103.4 | -99.1
- CC(N)(C#N)c1ccc(C#N)cc1 + chlorine, ClCl ⇌ CC(N)(C#N)c1ccc(C#N)c(Cl)c1 + hydrogen chloride, Cl: -113.5 | -110.6
- CC(N)(C#N)c1ccc(C(F)(F)F)cc1 + chlorine, ClCl ⇌ CC(N)(C#N)c1ccc(C(F)(F)F)c(Cl)c1 + hydrogen chloride, Cl: -108.6 | -104.8
- CC(N)(C#N)c1ccc(C(F)(F)F)cc1 + water, O ⇌ CC(N)(C(N)=O)c1ccc(C(F)(F)F)cc1: -83.6 | -34.1
- CC(N)(C#N)c1ccc(C(F)(F)F)cc1 + methane, C ⇌ ethane, CC + N#CC(N)c1ccc(C(F)(F)F)cc1: 34.8 | 28.9
- CC(N)(C#N)c1ccc(C(F)(F)F)cc1 + nitric acid, O[N+](=O)[O-] ⇌ CC(N)(C#N)c1ccc(C(F)(F)F)cc1[N+](=O)[O-] + water, O: -91.6 | -83.7
- CC(N)(C#N)c1ccc(C(F)(F)F)cc1 + chlorine, ClCl ⇌ N#CC(N)(CCl)c1ccc(C(F)(F)F)cc1 + hydrogen chloride, Cl: -111.9 | -108.4
- CC(N)(C#N)c1ccc(C(F)(F)F)cc1 + methane, C ⇌ Cc1ccc(C(C)(N)C#N)cc1 + fluoroform, FC(F)F: 20.3 | 9.9
- CC(N)(C#N)c1ccc(C(F)(F)F)cc1 + chlorine, ClCl ⇌ CC(N)(C#N)c1ccc(C(F)(F)F)cc1Cl + hydrogen chloride, Cl: -104.5 | -99.8
- CC(N)(C#N)c1ccc(C(F)(F)F)cc1 + nitric acid, O[N+](=O)[O-] ⇌ CC(N)(C#N)c1ccc(C(F)(F)F)c([N+](=O)[O-])c1 + water, O: -90.3 | -82.8